Electron affinities of radicals, computed (gas phase, 298.15 K, machine-learned potential, ±2 kJ/mol)

radical	anion	electron affinity (kJ/mol)
N#C[C]1CCCC([N+](=O)[O-])N1	N#C[C-]1CCCC([N+](=O)[O-])N1	135